Bond lengths and angles, calculated (isolated molecules, atoms numbered as in the SMILES, hydrogens last)

**CP(C)[C@@H]1N[C@@H]2[C@@H](C(F)(F)F)[C@@H]2[C@@]1(S)[C@H](O)c1cncnc1**

| bond | length (Å) |
| --- | --- |
| C1-P2 | 1.838 |
| P2-C3 | 1.835 |
| P2-C4 | 1.865 |
| C4-N5 | 1.467 |
| N5-C6 | 1.447 |
| C6-C7 | 1.501 |
| C7-C8 | 1.491 |
| C8-F9 | 1.339 |
| C8-F10 | 1.338 |
| C8-F11 | 1.340 |
| C7-C12 | 1.504 |
| C12-C13 | 1.528 |
| C13-S14 | 1.830 |
| C13-C15 | 1.550 |
| C15-O16 | 1.408 |
| C15-C17 | 1.507 |
| C17:C18 | 1.391 |
| C18:N19 | 1.333 |
| N19:C20 | 1.333 |
| C20:N21 | 1.333 |
| N21:C22 | 1.332 |
| C13-C4 | 1.558 |
| C22:C17 | 1.390 |
| C12-C6 | 1.505 |

| angle | value (degrees) |
| --- | --- |
| C1-P2-C3 | 99.5 |
| C1-P2-C4 | 102.4 |
| C3-P2-C4 | 98.4 |
| P2-C4-N5 | 116.0 |
| P2-C4-C13 | 116.8 |
| N5-C4-C13 | 107.3 |
| C4-N5-C6 | 107.0 |
| N5-C6-C7 | 116.1 |
| N5-C6-C12 | 108.7 |
| C7-C6-C12 | 60.0 |
| C6-C7-C8 | 119.3 |
| C6-C7-C12 | 60.1 |
| C8-C7-C12 | 118.1 |
| C7-C8-F9 | 111.3 |

**CP(C)[C@@H]1N[C@@H]2[C@H](NC(=O)Nc3ccsc3)[C@@H](F)CC[C@@H]2N1**

| bond | length (Å) |
| --- | --- |
| C1-P2 | 1.837 |
| P2-C3 | 1.831 |
| P2-C4 | 1.859 |
| C4-N5 | 1.461 |
| N5-C6 | 1.460 |
| C6-C7 | 1.524 |
| C7-N8 | 1.459 |
| N8-C9 | 1.383 |
| C9=O10 | 1.217 |
| C9-N11 | 1.373 |
| N11-C12 | 1.400 |
| C12:C13 | 1.426 |
| C13:C14 | 1.363 |
| C14:S15 | 1.706 |
| S15:C16 | 1.713 |
| C7-C17 | 1.512 |
| C17-F18 | 1.401 |
| C17-C19 | 1.508 |
| C19-C20 | 1.524 |
| C20-C21 | 1.527 |
| C21-N22 | 1.480 |
| N22-C4 | 1.478 |
| C21-C6 | 1.532 |
| C16:C12 | 1.369 |

| angle | value (degrees) |
| --- | --- |
| C1-P2-C3 | 99.4 |
| C1-P2-C4 | 97.9 |
| C3-P2-C4 | 100.4 |
| P2-C4-N5 | 110.0 |
| P2-C4-N22 | 116.6 |
| N5-C4-N22 | 103.5 |
| C4-N5-C6 | 103.6 |
| N5-C6-C7 | 113.3 |
| N5-C6-C21 | 99.5 |
| C7-C6-C21 | 115.5 |
| C6-C7-N8 | 111.4 |
| C6-C7-C17 | 111.0 |
| N8-C7-C17 | 109.1 |
| C7-N8-C9 | 117.5 |

**CP(C)[C@@H]1N[C@@H]2SCCC[C@@H]2[C@]1(Cl)NC(=O)c1c[nH]c(Cl)c1**

| bond | length (Å) |
| --- | --- |
| C1-P2 | 1.835 |
| P2-C3 | 1.832 |
| P2-C4 | 1.857 |
| C4-N5 | 1.466 |
| N5-C6 | 1.469 |
| C6-S7 | 1.793 |
| S7-C8 | 1.808 |
| C8-C9 | 1.518 |
| C9-C10 | 1.524 |
| C10-C11 | 1.529 |
| C11-C12 | 1.539 |
| C12-Cl13 | 1.842 |
| C12-N14 | 1.423 |
| N14-C15 | 1.379 |
| C15=O16 | 1.217 |
| C15-C17 | 1.472 |
| C17:C18 | 1.375 |
| C18:N19 | 1.362 |
| N19:C20 | 1.368 |
| C20-Cl21 | 1.705 |
| C20:C22 | 1.366 |
| C12-C4 | 1.577 |
| C22:C17 | 1.430 |
| C11-C6 | 1.539 |

| angle | value (degrees) |
| --- | --- |
| C1-P2-C3 | 100.2 |
| C1-P2-C4 | 103.9 |
| C3-P2-C4 | 98.2 |
| P2-C4-N5 | 116.4 |
| P2-C4-C12 | 116.3 |
| N5-C4-C12 | 107.1 |
| C4-N5-C6 | 104.2 |
| N5-C6-S7 | 114.6 |
| N5-C6-C11 | 105.3 |
| S7-C6-C11 | 116.3 |
| C6-S7-C8 | 100.8 |
| S7-C8-C9 | 112.2 |
| C8-C9-C10 | 111.6 |
| C9-C10-C11 | 112.5 |

**CP(C)[C@@H]1NC[C@H](O)[C@@H]1NC(=O)Oc1cnn(C(F)(F)F)n1**

| bond | length (Å) |
| --- | --- |
| C1-P2 | 1.839 |
| P2-C3 | 1.837 |
| P2-C4 | 1.861 |
| C4-N5 | 1.477 |
| N5-C6 | 1.464 |
| C6-C7 | 1.514 |
| C7-O8 | 1.415 |
| C7-C9 | 1.532 |
| C9-N10 | 1.439 |
| N10-C11 | 1.341 |
| C11=O12 | 1.206 |
| C11-O13 | 1.375 |
| O13-C14 | 1.354 |
| C14:C15 | 1.413 |
| C15:N16 | 1.325 |
| N16:N17 | 1.329 |
| N17-C18 | 1.432 |
| C18-F19 | 1.316 |
| C18-F20 | 1.317 |
| C18-F21 | 1.328 |
| N17:N22 | 1.335 |
| C9-C4 | 1.555 |
| N22:C14 | 1.318 |

| angle | value (degrees) |
| --- | --- |
| C1-P2-C3 | 98.0 |
| C1-P2-C4 | 101.6 |
| C3-P2-C4 | 96.9 |
| P2-C4-N5 | 107.0 |
| P2-C4-C9 | 114.5 |
| N5-C4-C9 | 103.7 |
| C4-N5-C6 | 108.5 |
| N5-C6-C7 | 100.7 |
| C6-C7-O8 | 112.0 |
| C6-C7-C9 | 101.1 |
| O8-C7-C9 | 110.8 |
| C7-C9-N10 | 110.7 |
| C7-C9-C4 | 103.8 |
| N10-C9-C4 | 116.2 |

**CP(C)[C@@H]1NC[C@H](O)[C@H]1NC(=O)Oc1cnn(C(F)(F)F)n1**

| bond | length (Å) |
| --- | --- |
| C1-P2 | 1.836 |
| P2-C3 | 1.832 |
| P2-C4 | 1.846 |
| C4-N5 | 1.461 |
| N5-C6 | 1.472 |
| C6-C7 | 1.540 |
| C7-O8 | 1.410 |
| C7-C9 | 1.543 |
| C9-N10 | 1.450 |
| N10-C11 | 1.343 |
| C11=O12 | 1.210 |
| C11-O13 | 1.368 |
| O13-C14 | 1.356 |
| C14:C15 | 1.412 |
| C15:N16 | 1.324 |
| N16:N17 | 1.329 |
| N17-C18 | 1.433 |
| C18-F19 | 1.327 |
| C18-F20 | 1.316 |
| C18-F21 | 1.317 |
| N17:N22 | 1.334 |
| C9-C4 | 1.533 |
| N22:C14 | 1.317 |

| angle | value (degrees) |
| --- | --- |
| C1-P2-C3 | 100.1 |
| C1-P2-C4 | 101.0 |
| C3-P2-C4 | 99.5 |
| P2-C4-N5 | 118.0 |
| P2-C4-C9 | 113.7 |
| N5-C4-C9 | 104.4 |
| C4-N5-C6 | 103.5 |
| N5-C6-C7 | 107.9 |
| C6-C7-O8 | 109.3 |
| C6-C7-C9 | 103.5 |
| O8-C7-C9 | 112.7 |
| C7-C9-N10 | 114.7 |
| C7-C9-C4 | 103.6 |
| N10-C9-C4 | 111.9 |